Calculated deprotonation enthalpies (gas phase, 298.15 K, ±0.6 kcal/mol)

**O=CC(C=CC(F)(F)F)Oc1ccccc1**

ion formed	atom	deprotonation enthalpy (kcal/mol)
O=C[C-](C=CC(F)(F)F)Oc1ccccc1	C	328.4

**O=CC(C=CC(F)(F)F)c1ccc(Cl)cc1**

ion formed	atom	deprotonation enthalpy (kcal/mol)
O=C[C-](C=CC(F)(F)F)c1ccc(Cl)cc1	C	324.2

**O=CC(C=CC1CC1)OC(F)(F)F**

ion formed	atom	deprotonation enthalpy (kcal/mol)
O=C[C-](C=CC1CC1)OC(F)(F)F	C	339.4

**O=CC(C=CC1CCC1)Cc1ccccc1**

ion formed	atom	deprotonation enthalpy (kcal/mol)
O=C[C-](C=CC1CCC1)Cc1ccccc1	C	347.9

**O=CC(C=CC1CO1)[N+](=O)[O-]**

ion formed	atom	deprotonation enthalpy (kcal/mol)
O=C[C-](C=CC1CO1)[N+](=O)[O-]	C	317.4

**O=CC(C=CCCO)B(O)O**

ion formed	atom	deprotonation enthalpy (kcal/mol)
O=C[C-](C=CCCO)B(O)O	C	325.4
O=CC(C=CCCO)B([O-])O	O	345.8
O=CC(C=CCC[O-])B(O)O	O	365.6